Effects of one substituent (computed, gas phase)

**Length of the C-C bond**

{"substituent": "H", "molecule": "CC(C)=C=O", "length_of_the_c_c_bond_angstrom": 1.505}
{"substituent": "methoxy", "molecule": "COCC(C)=C=O", "length_of_the_c_c_bond_angstrom": 1.505}
{"substituent": "cyano", "molecule": "CC(=C=O)CC#N", "length_of_the_c_c_bond_angstrom": 1.508}
{"substituent": "4-nitrophenyl", "molecule": "CC(=C=O)Cc1ccc([N+](=O)[O-])cc1", "length_of_the_c_c_bond_angstrom": 1.509}
{"substituent": "trimethylsilyl", "molecule": "CC(=C=O)C[Si](C)(C)C", "length_of_the_c_c_bond_angstrom": 1.509}
{"substituent": "hydroxymethyl", "molecule": "CC(=C=O)CCO", "length_of_the_c_c_bond_angstrom": 1.510}
{"substituent": "silyl", "molecule": "CC(=C=O)C[SiH3]", "length_of_the_c_c_bond_angstrom": 1.513}

**Length of the N:O bond**

{"substituent": "carboxy", "molecule": "C=Cc1cc(C(=O)O)no1", "length_of_the_n_o_bond_angstrom": 1.376}
{"substituent": "formyl", "molecule": "C=Cc1cc(C=O)no1", "length_of_the_n_o_bond_angstrom": 1.378}
{"substituent": "cyano", "molecule": "C=Cc1cc(C#N)no1", "length_of_the_n_o_bond_angstrom": 1.378}
{"substituent": "trifluoromethyl", "molecule": "C=Cc1cc(C(F)(F)F)no1", "length_of_the_n_o_bond_angstrom": 1.381}
{"substituent": "carbamoyl", "molecule": "C=Cc1cc(C(N)=O)no1", "length_of_the_n_o_bond_angstrom": 1.382}
{"substituent": "methoxycarbonyl", "molecule": "C=Cc1cc(C(=O)OC)no1", "length_of_the_n_o_bond_angstrom": 1.382}
{"substituent": "phenyl", "molecule": "C=Cc1cc(-c2ccccc2)no1", "length_of_the_n_o_bond_angstrom": 1.389}
{"substituent": "vinyl", "molecule": "C=Cc1cc(C=C)on1", "length_of_the_n_o_bond_angstrom": 1.390}
{"substituent": "acetamido", "molecule": "C=Cc1cc(NC(C)=O)no1", "length_of_the_n_o_bond_angstrom": 1.391}
{"substituent": "chloro", "molecule": "C=Cc1cc(Cl)no1", "length_of_the_n_o_bond_angstrom": 1.392}
{"substituent": "H", "molecule": "C=Cc1ccno1", "length_of_the_n_o_bond_angstrom": 1.392}
{"substituent": "tert-butyl", "molecule": "C=Cc1cc(C(C)(C)C)no1", "length_of_the_n_o_bond_angstrom": 1.393}
{"substituent": "aminomethyl", "molecule": "C=Cc1cc(CN)no1", "length_of_the_n_o_bond_angstrom": 1.394}
{"substituent": "bromo", "molecule": "C=Cc1cc(Br)no1", "length_of_the_n_o_bond_angstrom": 1.395}
{"substituent": "benzyl", "molecule": "C=Cc1cc(Cc2ccccc2)no1", "length_of_the_n_o_bond_angstrom": 1.396}
{"substituent": "ethyl", "molecule": "C=Cc1cc(CC)no1", "length_of_the_n_o_bond_angstrom": 1.396}
{"substituent": "isopropyl", "molecule": "C=Cc1cc(C(C)C)no1", "length_of_the_n_o_bond_angstrom": 1.397}
{"substituent": "methoxy", "molecule": "C=Cc1cc(OC)no1", "length_of_the_n_o_bond_angstrom": 1.400}
{"substituent": "methylthio", "molecule": "C=Cc1cc(SC)no1", "length_of_the_n_o_bond_angstrom": 1.401}
{"substituent": "amino", "molecule": "C=Cc1cc(N)no1", "length_of_the_n_o_bond_angstrom": 1.402}